Electron affinities of radicals, computed (gas phase, 298.15 K, ±0.7 kcal/mol)

radical,anion,electron affinity (kcal/mol)
[CH2]C(=O)c1ccc(OCC)cc1Oc1cnno1,[CH2-]C(=O)c1ccc(OCC)cc1Oc1cnno1,56.5